# Computed acidities (gas phase, 298.15 K, machine-learned potential, ±0.02 eV)

## acetamide, CC(N)=O

| ion formed | atom | deprotonation enthalpy (eV) |
| --- | --- | --- |
| CC([NH-])=O | N | 15.712 |
| [CH2-]C(N)=O | C | 16.342 |

## CCC(=O)CC(=O)O

| ion formed | atom | deprotonation enthalpy (eV) |
| --- | --- | --- |
| CCC(=O)[CH-]C(=O)O | C | 14.340 |
| CCC(=O)CC(=O)[O-] | O | 14.564 |

## CCC(=O)CC(F)(F)F

| ion formed | atom | deprotonation enthalpy (eV) |
| --- | --- | --- |
| CCC(=O)[CH-]C(F)(F)F | C | 15.134 |
| C[CH-]C(=O)CC(F)(F)F | C | 15.487 |

## CCC(=O)CCC#N

| ion formed | atom | deprotonation enthalpy (eV) |
| --- | --- | --- |
| CCC(=O)[CH-]CC#N | C | 15.327 |
| C[CH-]C(=O)CCC#N | C | 15.414 |
| CCC(=O)C[CH-]C#N | C | 15.914 |

## CCC(=O)CNC(C)=O

| ion formed | atom | deprotonation enthalpy (eV) |
| --- | --- | --- |
| CCC(=O)C[N-]C(C)=O | N | 15.288 |
| CCC(=O)[CH-]NC(C)=O | C | 15.308 |
| C[CH-]C(=O)CNC(C)=O | C | 15.423 |
| [CH2-]C(=O)NCC(=O)CC | C | 16.056 |

## CCC(=O)CO

| ion formed | atom | deprotonation enthalpy (eV) |
| --- | --- | --- |
| C[CH-]C(=O)CO | C | 15.574 |
| CCC(=O)[CH-]O | C | 15.710 |
| CCC(=O)C[O-] | O | 15.987 |

## CCC(=O)CS(C)(=O)=O

| ion formed | atom | deprotonation enthalpy (eV) |
| --- | --- | --- |
| CCC(=O)[CH-]S(C)(=O)=O | C | 14.785 |
| C[CH-]C(=O)CS(C)(=O)=O | C | 15.192 |
| [CH2-]S(=O)(=O)CC(=O)CC | C | 15.633 |

## CN(C)C(=O)CS

| ion formed | atom | deprotonation enthalpy (eV) |
| --- | --- | --- |
| CN(C)C(=O)C[S-] | S | 14.975 |
| CN(C)C(=O)[CH-]S | C | 15.810 |

## CN(C)C(=O)C[N+](=O)[O-]

| ion formed | atom | deprotonation enthalpy (eV) |
| --- | --- | --- |
| CN(C)C(=O)[CH-][N+](=O)[O-] | C | 14.756 |

## CN(C)CC(=O)Br

| ion formed | atom | deprotonation enthalpy (eV) |
| --- | --- | --- |
| CN(C)[CH-]C(=O)Br | C | 14.988 |

## CN(C)CC(=O)C(F)F

| ion formed | atom | deprotonation enthalpy (eV) |
| --- | --- | --- |
| CN(C)[CH-]C(=O)C(F)F | C | 15.205 |
| CN(C)CC(=O)[C-](F)F | C | 15.786 |

## CN(C)CC(=O)CCl

| ion formed | atom | deprotonation enthalpy (eV) |
| --- | --- | --- |
| CN(C)CC(=O)[CH-]Cl | C | 15.358 |
| CN(C)[CH-]C(=O)CCl | C | 15.435 |